Reaction enthalpies from bond strengths (calculated, isolated molecules, 298.15 K, bond dissociation enthalpies in kJ/mol, from a machine-learned potential, ±1.9 kJ/mol)

CC(=O)NC=CCl + hydrogen, [H][H] → vinyl chloride, C=CCl + acetamide, CC(N)=O; broken C-N in CC(=O)NC=CCl 471.2, H-H in hydrogen, [H][H] 435.4; formed C-H in vinyl chloride, C=CCl 469.4, N-H in acetamide, CC(N)=O 466.9; ΔH 906.6 - 936.3 = -29.7 kJ/mol

OCCCOCCl + water, O → OCOCCl + ethanol, CCO; broken C-C in OCCCOCCl 376.5, O-H in water, O 496.4; formed C-O in OCOCCl 414.6, C-H in ethanol, CCO 426.3; ΔH 872.9 - 840.9 = 32.0 kJ/mol